Conformers, computed (gas phase, atoms numbered as in the SMILES, hydrogens last, machine-learned potential, ±0.4 kJ/mol)

Oc1cc(F)co1:

conformer  shape             ΔE (kJ/mol)
1          H8-O1-C2-C3 177°  0.0
2          H8-O1-C2-C3 2°    4.1

Oc1cc(/N=N/c2cccc3ccnnc23)ccn1:

conformer  shape                                                  ΔE (kJ/mol)
1          H20-O1-C2-C3 180°; C3-C4-N5-N6 171°; N5-N6-C7-C8 36°   0.0
2          H20-O1-C2-C3 -180°; C3-C4-N5-N6 -12°; N5-N6-C7-C8 37°  2.0

Oc1cc(O[C@@H]2OCC[C@@H]3SCC[C@@H]23)c(O)s1:

conformer  shape                                                                                                                                                                            ΔE (kJ/mol)
1          H18-O1-C2-C3 137°; C3-C4-O5-C6 -106°; C4-O5-C6-O7 -76°; C4-C15-O16-H31 -24°; O5 on C6 equatorial; S11 on C10 equatorial; C13 on C14 equatorial; hydrogen bond O16-H···O7 1.82 Å  0.0
2          H18-O1-C2-C3 129°; C3-C4-O5-C6 119°; C4-O5-C6-O7 78°; C4-C15-O16-H31 16°; O5 on C6 equatorial; S11 on C10 equatorial; C13 on C14 equatorial; hydrogen bond O16-H···O7 1.76 Å     2.1
3          H18-O1-C2-C3 -128°; C3-C4-O5-C6 -123°; C4-O5-C6-O7 -80°; C4-C15-O16-H31 -18°; hydrogen bond O16-H···O7 1.76 Å                                                                    10.3
4          H18-O1-C2-C3 -1°; C3-C4-O5-C6 -122°; C4-O5-C6-O7 -80°; C4-C15-O16-H31 -19°; hydrogen bond O16-H···O7 1.77 Å                                                                      10.5
5          H18-O1-C2-C3 125°; C3-C4-O5-C6 105°; C4-O5-C6-O7 63°; C4-C15-O16-H31 22°; hydrogen bond O16-H···O7 1.95 Å                                                                        17.4

Oc1cc(OCc2ccncc2)nc(C(F)F)c1:

conformer  shape                                                                                           ΔE (kJ/mol)
1          H19-O1-C2-C3 0°; C3-C4-O5-C6 -177°; C4-O5-C6-C7 73°; O5-C6-C7-C8 -152°; N13-C14-C15-F16 79°     0.0
2          H19-O1-C2-C3 0°; C3-C4-O5-C6 170°; C4-O5-C6-C7 -78°; O5-C6-C7-C8 108°; N13-C14-C15-F16 67°      1.5
3          H19-O1-C2-C3 0°; C3-C4-O5-C6 -171°; C4-O5-C6-C7 79°; O5-C6-C7-C8 75°; N13-C14-C15-F16 -66°      1.5
4          H19-O1-C2-C3 -180°; C3-C4-O5-C6 180°; C4-O5-C6-C7 178°; O5-C6-C7-C8 -23°; N13-C14-C15-F16 160°  2.3
5          H19-O1-C2-C3 0°; C3-C4-O5-C6 -179°; C4-O5-C6-C7 -179°; O5-C6-C7-C8 -102°; N13-C14-C15-F16 -79°  4.0

Oc1cc2cc(Cl)ccc2cc1Oc1nsc(OC(F)(F)F)n1:

conformer  shape                                                                                                       ΔE (kJ/mol)
1          H24-O1-C2-C3 177°; C11-C12-O13-C14 56°; C12-O13-C14-N15 -2°; S16-C17-O18-C19 -177°; C17-O18-C19-F20 179°    0.0
2          H24-O1-C2-C3 177°; C11-C12-O13-C14 50°; C12-O13-C14-N15 -175°; S16-C17-O18-C19 178°; C17-O18-C19-F20 -179°  3.9
3          H24-O1-C2-C3 177°; C11-C12-O13-C14 50°; C12-O13-C14-N15 -4°; S16-C17-O18-C19 27°; C17-O18-C19-F20 -58°      4.8
4          H24-O1-C2-C3 -2°; C11-C12-O13-C14 114°; C12-O13-C14-N15 -12°; S16-C17-O18-C19 175°; C17-O18-C19-F20 64°     5.4

Oc1cc2cc(/N=N/c3ccc(F)c(C(F)(F)F)c3)nnc2nn1:

conformer  shape                                                                          ΔE (kJ/mol)
1          H25-O1-C2-C3 -180°; C5-C6-N7-N8 -6°; N7-N8-C9-C10 1°; C12-C14-C15-F16 -180°    0.0
2          H25-O1-C2-C3 180°; C5-C6-N7-N8 22°; N7-N8-C9-C10 -179°; C12-C14-C15-F16 59°    1.4
3          H25-O1-C2-C3 -180°; C5-C6-N7-N8 -6°; N7-N8-C9-C10 -180°; C12-C14-C15-F16 180°  1.6
4          H25-O1-C2-C3 180°; C5-C6-N7-N8 -153°; N7-N8-C9-C10 -177°; C12-C14-C15-F16 59°  5.0
5          H25-O1-C2-C3 -180°; C5-C6-N7-N8 149°; N7-N8-C9-C10 171°; C12-C14-C15-F16 180°  5.4